# Cross cut from silicon, H58Si43, heated, 1.5 ps at each temperature, computed

| temperature (K) | bonds left from before heating | pieces | outcome |
| --- | --- | --- | --- |
| 300 | 100% | 1 | holds its shape |
| 700 | 100% | 1 | holds its shape |
| 1100 | 100% | 1 | holds its shape |
| 1600 | 100% | 1 | bends but holds |
| 2200 | 100% | 1 | bends but holds |

# Starfish cut from silicon, H26Si18, heated, 1.5 ps at each temperature

| temperature (K) | bonds left from before heating | pieces | outcome |
| --- | --- | --- | --- |
| 300 | 100% | 1 | holds its shape |
| 700 | 100% | 1 | holds its shape |
| 1100 | 100% | 1 | holds its shape |
| 1600 | 100% | 1 | holds its shape |
| 2200 | 100% | 1 | holds its shape |